Bond dissociation enthalpies (calculated, isolated molecules, 298.15 K, some bonds left out, ±2 kJ/mol)

**N#CCC(=O)C(=O)Oc1ccccc1**

bond,radicals formed,bond dissociation enthalpy (kJ/mol)
C-O,N#CCC(=O)[C]=O + phenoxy radical ([O]c1ccccc1),305.4
C-C,[CH2]C#N + O=[C]C(=O)Oc1ccccc1,311.7
C-H,N#C[CH]C(=O)C(=O)Oc1ccccc1 + hydrogen atom ([H]),372.8
C-C,[C]#N + [CH2]C(=O)C(=O)Oc1ccccc1,457.8
C-H,N#CCC(=O)C(=O)Oc1c[c]ccc1 + hydrogen atom ([H]),474.3
C-H,N#CCC(=O)C(=O)Oc1cc[c]cc1 + hydrogen atom ([H]),475.4
C-H,N#CCC(=O)C(=O)Oc1[c]cccc1 + hydrogen atom ([H]),475.5

**N#Cc1ccc(COP(=O)(O)O)cc1**

bond,radicals formed,bond dissociation enthalpy (kJ/mol)
C-O,[CH2]c1ccc(C#N)cc1 + [O]P(=O)(O)O,330.9
C-H,N#Cc1ccc([CH]OP(=O)(O)O)cc1 + hydrogen atom ([H]),361.9
C-C,N#Cc1cc[c]cc1 + [CH2]OP(=O)(O)O,431.1
O-P,N#Cc1ccc(C[O])cc1 + O=[P](O)O,470.8
C-H,N#Cc1c[c]c(COP(=O)(O)O)cc1 + hydrogen atom ([H]),475.1
C-H,N#Cc1[c]cc(COP(=O)(O)O)cc1 + hydrogen atom ([H]),479.6
O-H,N#Cc1ccc(COP([O])(=O)O)cc1 + hydrogen atom ([H]),481.1
O-P,N#Cc1ccc(CO[P](=O)O)cc1 + hydroxyl radical ([OH]),516.3
C-C,[C]#N + O=P(O)(O)OCc1cc[c]cc1,557.7

**C#CCCSCCC(C)=O**

bond,radicals formed,bond dissociation enthalpy (kJ/mol)
C-C,C#C[CH2] + [CH2]SCCC(C)=O,295.7
C-S,C#CCC[S] + [CH2]CC(C)=O,307.6
C-S,C#CC[CH2] + CC(=O)CC[S],309.6
C-C,C#CCCS[CH2] + [CH2]C(C)=O,319.3
C-C,C#CCCSC[CH2] + acetyl radical (C[C]=O),347.1
C-C,C#CCCSCC[C]=O + methyl radical ([CH3]),357.0
C-H,C#C[CH]CSCCC(C)=O + hydrogen atom ([H]),373.1
C-H,C#CCCSC[CH]C(C)=O + hydrogen atom ([H]),377.7
C-H,C#CCCS[CH]CC(C)=O + hydrogen atom ([H]),387.5
C-H,C#CC[CH]SCCC(C)=O + hydrogen atom ([H]),390.7
C-H,C#CCCSCCC([CH2])=O + hydrogen atom ([H]),403.6
C-C,[C]#C + [CH2]CSCCC(C)=O,517.5
C-H,[C]#CCCSCCC(C)=O + hydrogen atom ([H]),556.9

**CSCNS(=O)(=O)c1cccc(C(N)=O)c1**

bond,radicals formed,bond dissociation enthalpy (kJ/mol)
C-S,C[S] + [CH2]NS(=O)(=O)c1cccc(C(N)=O)c1,288.5
N-S,CSC[NH] + NC(=O)c1cccc([S](=O)=O)c1,311.1
C-S,methyl radical ([CH3]) + NC(=O)c1cccc(S(=O)(=O)NC[S])c1,316.9
C-N,[CH2]SC + [NH]S(=O)(=O)c1cccc(C(N)=O)c1,345.8
C-S,CSCN[S](=O)=O + NC(=O)c1c[c]ccc1,357.8
C-H,CS[CH]NS(=O)(=O)c1cccc(C(N)=O)c1 + hydrogen atom ([H]),382.4
C-H,[CH2]SCNS(=O)(=O)c1cccc(C(N)=O)c1 + hydrogen atom ([H]),399.5
C-N,CSCNS(=O)(=O)c1cccc([C]=O)c1 + amino radical ([NH2]),416.5
C-C,CSCNS(=O)(=O)c1c[c]ccc1 + N[C]=O,422.1
N-H,CSC[N]S(=O)(=O)c1cccc(C(N)=O)c1 + hydrogen atom ([H]),439.2
N-H,CSCNS(=O)(=O)c1cccc(C([NH])=O)c1 + hydrogen atom ([H]),466.0
C-H,CSCNS(=O)(=O)c1cc[c]c(C(N)=O)c1 + hydrogen atom ([H]),469.1
C-H,CSCNS(=O)(=O)c1[c]c(C(N)=O)ccc1 + hydrogen atom ([H]),470.9
C-H,CSCNS(=O)(=O)c1c[c]cc(C(N)=O)c1 + hydrogen atom ([H]),474.5
C-H,CSCNS(=O)(=O)c1[c]ccc(C(N)=O)c1 + hydrogen atom ([H]),478.7

**Oc1ccc(O)o1**

bond,radicals formed,bond dissociation enthalpy (kJ/mol)
O-H,[O]c1ccc(O)o1 + hydrogen atom ([H]),250.5
C-H,Oc1[c]cc(O)o1 + hydrogen atom ([H]),506.0